Conformers (calculated, gas phase, atoms numbered as in the SMILES, hydrogens last, ±0.1 kcal/mol):

**O=C(Cn1ccnn1)c1cncnn1**

| conformer | shape | ΔE (kcal/mol) |
| --- | --- | --- |
| 1 | O1-C2-C3-N4 -9°; C2-C3-N4-C5 72°; O1-C2-C9-C10 3° | 0.00 |
| 2 | O1-C2-C3-N4 -130°; C2-C3-N4-C5 -127°; O1-C2-C9-C10 23° | 0.26 |
| 3 | O1-C2-C3-N4 94°; C2-C3-N4-C5 -58°; O1-C2-C9-C10 -14° | 2.32 |
| 4 | O1-C2-C3-N4 89°; C2-C3-N4-C5 -60°; O1-C2-C9-C10 -16° | 2.33 |

**O=C(Cn1cncn1)c1cccc2ocnc12**

| conformer | shape | ΔE (kcal/mol) |
| --- | --- | --- |
| 1 | O1-C2-C3-N4 130°; C2-C3-N4-C5 130°; O1-C2-C9-C10 -29° | 0.00 |
| 2 | O1-C2-C3-N4 9°; C2-C3-N4-C5 -85°; O1-C2-C9-C10 -9° | 0.46 |
| 3 | O1-C2-C3-N4 8°; C2-C3-N4-C5 -78°; O1-C2-C9-C10 -2° | 0.54 |
| 4 | O1-C2-C3-N4 -102°; C2-C3-N4-C5 84°; O1-C2-C9-C10 26° | 2.20 |

**O=C(Cn1cnnn1)c1c(Cl)c(S)nc2c(CO)nncc12**

| conformer | shape | ΔE (kcal/mol) |
| --- | --- | --- |
| 1 | O1-C2-C3-N4 -158°; C2-C3-N4-C5 -115°; O1-C2-C9-C10 -116°; C10-C12-S13-H26 -179°; C15-C16-C17-O18 179°; hydrogen bond O18-H···N19 2.00 Å | 0.00 |
| 2 | O1-C2-C3-N4 150°; C2-C3-N4-C5 -82°; O1-C2-C9-C10 106°; C10-C12-S13-H26 179°; C15-C16-C17-O18 180°; hydrogen bond O18-H···N19 2.00 Å | 0.90 |
| 3 | O1-C2-C3-N4 -4°; C2-C3-N4-C5 66°; O1-C2-C9-C10 -103°; C10-C12-S13-H26 -180°; C15-C16-C17-O18 -180°; hydrogen bond O18-H···N19 2.00 Å | 1.72 |
| 4 | O1-C2-C3-N4 150°; C2-C3-N4-C5 -82°; O1-C2-C9-C10 107°; C10-C12-S13-H26 1°; C15-C16-C17-O18 -178°; hydrogen bond O18-H···N19 2.00 Å | 2.30 |